# Reaction enthalpies from bond strengths (calculated, gas phase, 298.15 K, bond dissociation enthalpies in kJ/mol, ±2 kJ/mol)

Cc1ccc(CC[N+](C)(C)[O-])cc1 + CCl -> C + Cc1ccc(CC(Cl)[N+](C)(C)[O-])cc1
Broken: H-C in Cc1ccc(CC[N+](C)(C)[O-])cc1 418.9, C-Cl in CCl 349.7
Formed: H-C in C 438.0, C-Cl in Cc1ccc(CC(Cl)[N+](C)(C)[O-])cc1 358.7
ΔH = 768.6 - 796.7 = -28.1 kJ/mol

Nc1ccc(C(=O)O)cc1 + Cl -> Nc1ccc(C(=O)Cl)cc1 + O
Broken: C-O in Nc1ccc(C(=O)O)cc1 456.5, Cl-H in Cl 431.1
Formed: C-Cl in Nc1ccc(C(=O)Cl)cc1 353.1, O-H in O 496.4
ΔH = 887.6 - 849.5 = 38.1 kJ/mol

Nc1cccc(OCC(F)(F)F)c1 + C -> COc1cccc(N)c1 + CC(F)(F)F
Broken: O-C in Nc1cccc(OCC(F)(F)F)c1 272.9, C-H in C 438.0
Formed: O-C in COc1cccc(N)c1 269.3, C-H in CC(F)(F)F 444.0
ΔH = 710.9 - 713.3 = -2.4 kJ/mol